**Isomers (computed, isolated molecules, 298.15 K)**

C21H21N3 (±1 kcal/mol):

isomer: relative enthalpy (kcal/mol)
C(#C[C@@H]1CCC[C@H]1NCc1cccc2ccccc12)c1c[nH]cn1: 0.0
C#Cc1ncnc2c1[C@@H](C#Cc1ccc(C(C)(C)C)cc1)CCN2: 28.7

C13H20ClF3NO2P (±0.3 kcal/mol):

CP(C)[C@@]12C[C@H](Cl)CC[C@@H]1CCN(C(F)(F)F)[C@@H]2C(=O)O: 0.0
CP(C)[C@@]12C[C@@H](Cl)CC[C@@H]1CCN(C(F)(F)F)[C@@H]2C(=O)O: 0.9
CP(C)[C@@]12C[C@@H](Cl)CC[C@@H]1CCN(C(F)(F)F)[C@H]2C(=O)O: 0.9
CP(C)[C@@]12C[C@@H](Cl)CC[C@H]1CCN(C(F)(F)F)[C@H]2C(=O)O: 5.0

C16H16FN (±0.3 kcal/mol):

C/N=C(\Cc1ccc(F)cc1)c1ccc(C)cc1: 0.0
C/N=C(/Cc1ccc(F)cc1)c1ccc(C)cc1: 0.1

C15H20N2OS2 (±0.3 kcal/mol):

CC(=O)[C@@H]1SC[C@@H]2CNC[C@H]2[C@@H]1/C=C\Cc1ccsn1: 0.0
CC(=O)[C@@H]1SC[C@@H]2CNC[C@H]2[C@@H]1/C=C/Cc1ccsn1: 0.3
CC(=O)[C@@H]1SC[C@@H]2CNC[C@H]2[C@H]1/C=C/Cc1ccsn1: 1.4
CC(=O)[C@@H]1SC[C@H]2CNC[C@@H]2[C@@H]1/C=C/Cc1ccsn1: 2.3

C12H14N6O2S (±0.3 kcal/mol):

CC(C)(C)c1cnc(C(=O)CS)nc1/N=C/c1nnon1: 0.0
CC(C)(C)c1cnc(C(=O)CS)nc1/N=C\c1nnon1: 3.3

C3H4F2N4 (±0.4 kcal/mol):

Nc1ncnn1C(F)F: 0.0
NC(F)(F)c1c[nH]nn1: 11.3
FC(F)Cc1nnn[nH]1: 23.6
Cn1nnc(C(F)F)n1: 29.7

C4H12N2S (±0.3 kcal/mol):

CN(C)C[C@@H](N)S: 0.0
CN(C)CSCN: 2.4

C8H13NOS (±0.2 kcal/mol):

C=C[C@@H](S/C=C/C=O)N(C)C: 0.0
C=C[C@@H](S/C=C\C=O)N(C)C: 2.4